# Bonds broken and formed, calculated (isolated molecules, 298.15 K, bond dissociation enthalpies in kcal/mol, ±0.6 kcal/mol)

N#Cc1ccc2c(Cc3ccccc3)c[nH]c2c1 + C (methane) -> CCc1ccccc1 (ethylbenzene) + N#Cc1ccc2cc[nH]c2c1
Broken: C-C in N#Cc1ccc2c(Cc3ccccc3)c[nH]c2c1 99.1, C-H in C (methane) 104.7
Formed: C-C in CCc1ccccc1 (ethylbenzene) 77.5, C-H in N#Cc1ccc2cc[nH]c2c1 120.3
ΔH = 203.8 - 197.8 = 6.0 kcal/mol

N#Cc1ccc2c(N)c[nH]c2c1 + C (methane) -> CC#N (acetonitrile) + Nc1c[nH]c2ccccc12
Broken: C-C in N#Cc1ccc2c(N)c[nH]c2c1 135.5, C-H in C (methane) 104.7
Formed: C-C in CC#N (acetonitrile) 122.3, C-H in Nc1c[nH]c2ccccc12 112.9
ΔH = 240.2 - 235.2 = 5.0 kcal/mol